# Geometry (computed, gas phase, Å, at the energy minimum)

16
C8H7Br
H 0.4026 0.9514 -1.3973
H 0.5214 -2.0836 -1.7979
C 1.3187 -0.4893 -4.5260
H 1.6125 -0.2724 -5.5228
Br -1.5063 0.7731 5.1708
C -0.9939 1.1615 3.4086
C 0.5961 -1.0346 -2.0580
H -0.2602 1.5729 0.8839
C 0.9837 -0.7262 -3.3893
C -0.7260 0.2099 2.5080
C -0.0632 -0.4136 0.2224
H -0.9379 2.2183 3.1964
C -0.3349 0.5245 1.1526
H -0.8021 -0.8334 2.7885
C 0.3262 -0.0956 -1.1284
H -0.1366 -1.4630 0.4885

Structure: C#C/C=C/C=C/C=C/Br

16
C8H7Br
H 1.4731 -2.4179 0.8874
C -1.1505 1.2319 -1.2595
C 1.2522 -1.4310 1.2762
H 0.2257 -1.9218 -1.1119
H 0.3051 0.4059 0.9504
C -1.8896 1.9427 -2.1178
H -2.2313 1.5650 -3.0696
H -0.8497 1.6849 -0.3247
H 2.6142 -0.6391 4.6134
C 0.5127 -0.5746 0.5426
C -0.7466 -0.1263 -1.5590
C 1.7719 -1.1119 2.5592
C -0.0066 -0.9244 -0.7580
Br -2.4307 3.7045 -1.7691
C 2.2216 -0.8651 3.6535
H -1.0714 -0.5227 -2.5133

Structure: C#C/C=C/C=C\C=C\Br

33
C16H16S
S -1.7803 1.1736 -2.0128
H -0.9396 2.1843 2.8271
H 1.0918 3.1522 1.6140
H 1.4078 -0.6165 3.6929
H -0.6605 2.1319 0.5865
C -0.2963 -0.7994 -1.1233
C 0.5555 -1.4585 -0.2380
H 0.9003 -2.4603 -0.4578
H 2.0553 2.9711 3.0806
C -2.1051 -1.7224 -4.8246
C -2.3027 -0.5043 -4.1935
C 1.8968 0.3085 3.3869
H 2.8154 0.0563 2.8568
C -0.7213 0.4986 -0.8002
C -0.6590 -2.4737 -3.0376
H -2.9350 0.2524 -4.6360
H 1.6206 -1.3608 1.5971
C 0.9615 -0.8288 0.9287
C -1.2872 -2.7029 -4.2500
H 2.1713 0.8550 4.2893
C -0.3140 1.1304 0.3696
H 0.0386 2.0366 4.2871
H 2.6009 2.2402 1.5647
H -0.0286 -3.2334 -2.5952
H -2.5899 -1.9165 -5.7708
H -1.1471 -3.6463 -4.7581
H -0.8113 0.6257 3.6421
C 0.5373 0.4698 1.2544
C -0.8449 -1.2518 -2.3844
C -1.6678 -0.2784 -2.9734
C -0.2616 1.5271 3.3703
C 0.9745 1.1768 2.5346
C 1.7244 2.4638 2.1732

Structure: CC(C)(C)c1ccc2c(c1)sc1ccccc12

20
C7H9NO3
C 0.0925 2.7000 -1.2913
C -0.4596 -1.1148 0.5384
C 0.1502 0.5152 -1.2230
O -1.6250 -0.8101 1.1288
N 0.4978 -1.5961 1.2333
O 1.6263 -1.8300 0.4117
H 2.2484 -2.1987 1.0407
C 1.3360 2.3466 -1.6936
O -0.6485 1.5969 -0.9994
H -1.4606 -0.8668 -1.3008
C -0.4375 -0.8207 -0.9317
C 1.3745 0.9153 -1.6466
H -2.6732 -0.7079 2.8391
H -0.9223 -0.4058 3.0367
H 2.2006 0.2668 -1.8773
H 0.1610 -1.5785 -1.4300
H -1.5039 -2.0589 2.7816
H -0.4046 3.6439 -1.1696
C -1.6768 -1.0122 2.5399
H 2.1247 3.0159 -1.9868

Structure: CO/C(Cc1ccco1)=N/O

20
C7H9NO3
O -1.2766 -0.8392 -0.9168
C -0.1438 -2.4451 0.1346
C 1.1133 -0.4428 -0.9729
H -2.0084 -3.5908 0.6869
H -0.0065 1.4146 2.6002
C -2.1759 -1.7415 -0.4378
C -1.5431 -2.7457 0.2124
H 2.0251 -0.9223 -0.6158
H -0.7200 2.0273 1.0899
H 0.7036 2.8324 1.7801
H 1.1709 -0.3538 -2.0560
H 1.0474 3.7740 -1.2926
C 0.2049 1.8795 1.6427
C -0.0392 -1.2854 -0.5598
O 1.0515 0.9509 0.9521
O 1.0630 3.1672 -0.5502
N 1.0269 1.9213 -1.2075
H 0.6739 -3.0107 0.5448
C 1.0412 0.9384 -0.3921
H -3.2083 -1.5283 -0.6420

Structure: CO/C(Cc1ccco1)=N\O